**Computed conformers (gas phase, atoms numbered as in the SMILES, hydrogens last, from a machine-learned potential, ±0.1 kcal/mol)**

**CC(=O)[C@H](C)CC(N)=O**

| conformer | shape | relative energy (kcal/mol) |
| --- | --- | --- |
| 1 | C1-C2-C4-C5 -97°; C2-C4-C6-C7 -61°; C4-C6-C7-N8 170°; C6-C7-N8-H19 -17° | 0.00 |
| 2 | C1-C2-C4-C5 -82°; C2-C4-C6-C7 -66°; C4-C6-C7-N8 107°; C6-C7-N8-H19 -21° | 0.19 |
| 3 | C1-C2-C4-C5 -53°; C2-C4-C6-C7 82°; C4-C6-C7-N8 -80°; C6-C7-N8-H19 176°; hydrogen bond N8-H···O3 2.08 Å | 0.30 |
| 4 | C1-C2-C4-C5 -77°; C2-C4-C6-C7 -169°; C4-C6-C7-N8 -152°; C6-C7-N8-H19 -172° | 1.51 |
| 5 | C1-C2-C4-C5 -12°; C2-C4-C6-C7 62°; C4-C6-C7-N8 171°; C6-C7-N8-H19 13° | 1.77 |

**CC(=O)O/C=C/[C@H](O)CO**

| conformer | shape | relative energy (kcal/mol) |
| --- | --- | --- |
| 1 | C1-C2-O4-C5 -179°; C2-O4-C5-C6 -177°; C5-C6-C7-O8 -119°; C6-C7-O8-H17 61°; C6-C7-C9-O10 178° | 0.00 |
| 2 | C1-C2-O4-C5 -179°; C2-O4-C5-C6 -177°; C5-C6-C7-O8 -112°; C6-C7-O8-H17 44°; C6-C7-C9-O10 61° | 0.16 |
| 3 | C1-C2-O4-C5 178°; C2-O4-C5-C6 178°; C5-C6-C7-O8 -124°; C6-C7-O8-H17 -159°; C6-C7-C9-O10 172°; hydrogen bond O8-H···O10 2.20 Å | 1.03 |
| 4 | C1-C2-O4-C5 -178°; C2-O4-C5-C6 -175°; C5-C6-C7-O8 6°; C6-C7-O8-H17 -169°; C6-C7-C9-O10 -179°; hydrogen bond O8-H···O10 2.24 Å | 1.06 |
| 5 | C1-C2-O4-C5 -177°; C2-O4-C5-C6 -171°; C5-C6-C7-O8 -8°; C6-C7-O8-H17 -55°; C6-C7-C9-O10 -177° | 1.51 |

**COC[C@@H]1C=C[C@@H](Br)C=C1**

| conformer | shape | relative energy (kcal/mol) |
| --- | --- | --- |
| 1 | C1-O2-C3-C4 176°; O2-C3-C4-C5 -63° | 0.00 |
| 2 | C1-O2-C3-C4 -180°; O2-C3-C4-C5 63° | 0.99 |
| 3 | C1-O2-C3-C4 77°; O2-C3-C4-C5 -176° | 1.12 |
| 4 | C1-O2-C3-C4 76°; O2-C3-C4-C5 47° | 2.49 |
| 5 | C1-O2-C3-C4 -71°; O2-C3-C4-C5 -141° | 3.67 |

**N[C@]1(CO)CCCO[C@]1(F)C[C@@H](B(O)O)c1cnnnc1**

| conformer | shape | relative energy (kcal/mol) |
| --- | --- | --- |
| 1 | H22-N1-C2-C3 -162°; N1-C2-C3-O4 54°; C2-C3-O4-H26 -166°; O8-C9-C11-C12 -53°; C9-C11-C12-B13 50°; N1 on C2 axial; C3 on C2 equatorial; F10 on C9 axial; C11 on C9 equatorial | 0.00 |
| 2 | H22-N1-C2-C3 56°; N1-C2-C3-O4 -64°; C2-C3-O4-H26 169°; O8-C9-C11-C12 66°; C9-C11-C12-B13 69°; N1 on C2 axial; C3 on C2 equatorial; F10 on C9 axial; C11 on C9 equatorial | 1.09 |
| 3 | H22-N1-C2-C3 51°; N1-C2-C3-O4 -56°; C2-C3-O4-H26 -86°; O8-C9-C11-C12 36°; C9-C11-C12-B13 -66°; N1 on C2 axial; C3 on C2 equatorial; F10 on C9 axial; C11 on C9 equatorial | 3.32 |
| 4 | H22-N1-C2-C3 63°; N1-C2-C3-O4 -67°; C2-C3-O4-H26 169°; O8-C9-C11-C12 37°; C9-C11-C12-B13 55°; N1 on C2 equatorial; C3 on C2 axial; F10 on C9 equatorial; C11 on C9 axial; hydrogen bond O15-H···O8 2.09 Å | 4.67 |
| 5 | H22-N1-C2-C3 170°; N1-C2-C3-O4 50°; C2-C3-O4-H26 -180°; O8-C9-C11-C12 52°; C9-C11-C12-B13 163°; N1 on C2 axial; C3 on C2 equatorial; F10 on C9 axial; C11 on C9 equatorial | 5.12 |

**N[C@]1(CO)CCCO[C@@]1(F)C[C@H](B(O)O)c1cnnnc1**

| conformer | shape | relative energy (kcal/mol) |
| --- | --- | --- |
| 1 | H22-N1-C2-C3 -51°; N1-C2-C3-O4 50°; C2-C3-O4-H26 -151°; O8-C9-C11-C12 -58°; C9-C11-C12-B13 -165°; N1 on C2 equatorial; C3 on C2 axial; F10 on C9 axial; C11 on C9 equatorial | 0.00 |
| 2 | H22-N1-C2-C3 -66°; N1-C2-C3-O4 -61°; C2-C3-O4-H26 44°; O8-C9-C11-C12 -66°; C9-C11-C12-B13 -171°; N1 on C2 equatorial; C3 on C2 axial; F10 on C9 axial; C11 on C9 equatorial; hydrogen bond O4-H···N1 2.28 Å | 0.39 |
| 3 | H22-N1-C2-C3 -180°; N1-C2-C3-O4 175°; C2-C3-O4-H26 -70°; O8-C9-C11-C12 -25°; C9-C11-C12-B13 53°; N1 on C2 equatorial; C3 on C2 axial; F10 on C9 axial; C11 on C9 equatorial; hydrogen bond O4-H···O15 1.96 Å | 2.48 |
| 4 | H22-N1-C2-C3 -171°; N1-C2-C3-O4 -167°; C2-C3-O4-H26 171°; O8-C9-C11-C12 -52°; C9-C11-C12-B13 -69°; N1 on C2 axial; C3 on C2 equatorial; F10 on C9 equatorial; C11 on C9 axial | 5.00 |

**O=C[C@H](CCO)Cc1ccc(Cl)cc1**

| conformer | shape | relative energy (kcal/mol) |
| --- | --- | --- |
| 1 | O1-C2-C3-C4 8°; C2-C3-C4-C5 74°; C3-C4-C5-O6 61°; C4-C5-O6-H21 65°; C2-C3-C7-C8 -170° | 0.00 |
| 2 | O1-C2-C3-C4 11°; C2-C3-C4-C5 68°; C3-C4-C5-O6 59°; C4-C5-O6-H21 179°; C2-C3-C7-C8 -172° | 0.01 |
| 3 | O1-C2-C3-C4 -1°; C2-C3-C4-C5 172°; C3-C4-C5-O6 -55°; C4-C5-O6-H21 -173°; C2-C3-C7-C8 74° | 0.69 |
| 4 | O1-C2-C3-C4 -104°; C2-C3-C4-C5 68°; C3-C4-C5-O6 -71°; C4-C5-O6-H21 78°; C2-C3-C7-C8 -60°; hydrogen bond O6-H···O1 2.26 Å | 0.69 |
| 5 | O1-C2-C3-C4 10°; C2-C3-C4-C5 177°; C3-C4-C5-O6 -52°; C4-C5-O6-H21 -174°; C2-C3-C7-C8 -60° | 0.87 |